Geometry and vibrations (computed, gas phase, Å, at the energy minimum)

N#C[C@@H]1CCC[C@@H]1C#N, C7H8N2

17
N#C[C@@H]1CCC[C@@H]1C#N
C 0.0793 -0.0432 1.1214
H -2.0037 0.3629 0.8621
H 0.9293 -0.3887 -1.5921
H -2.0245 -0.1569 -1.4366
N 1.6349 -2.1525 1.1501
C -1.3114 -0.4376 0.6025
H 0.0567 0.4059 2.1125
H -0.0735 1.8613 0.1809
H -0.0379 0.9992 -2.0680
C 0.1231 0.2713 -1.2773
H -1.0194 -1.5772 -1.2278
C 0.9647 -1.2104 1.1564
C -1.1444 -0.5401 -0.9260
N 3.0442 1.6556 0.1446
C 1.9308 1.3464 0.1026
H -1.6733 -1.3562 1.0562
C 0.5250 0.9600 0.0384

Vibrational wavenumbers, cm⁻¹: 61, 92, 116, 167, 211, 297, 415, 477, 522, 536, 664, 685, 795, 829, 864, 906, 959, 987, 1033, 1043, 1074, 1127, 1182, 1215, 1232, 1289, 1293, 1306, 1340, 1344, 1373, 1386, 1496, 1503, 1523, 2294, 2297, 3064, 3068, 3078, 3086, 3104, 3119, 3134, 3143
Zero-point energy: 363.2 kJ/mol
Entropy at 298.15 K (vibrations below 60 cm^-1 counted as 60): 381.7 J/(mol K)
Rotational constants (GHz): 2.246, 1.563, 1.139

CC(C)[C@@H]1CCCC[C@H]1C(F)(F)F, C10H17F3

30
CC(C)[C@@H]1CCCC[C@H]1C(F)(F)F
F 0.9386 -2.6215 1.0824
H 0.2439 3.1861 -1.0700
H -1.4426 1.3758 -1.1091
F 0.3685 -1.2383 2.6365
C 0.2719 2.4013 -0.3130
C -0.6952 -1.8825 -1.5156
H 2.2753 1.8093 -0.8028
C 1.7065 2.0965 0.0866
H 0.3265 -2.2355 -1.3877
H -0.7206 -1.2053 -2.3699
H 2.7908 0.7346 1.3563
H -2.8476 -0.2252 -1.3493
H -3.3042 -1.7302 -0.5691
C -2.7007 -0.8301 -0.4548
H -1.2069 -1.9369 0.5510
H 1.6002 -0.6481 -0.3135
F 2.4386 -1.4799 2.0968
H 1.2596 1.2766 2.0236
C 1.1964 -1.4082 1.5945
H -0.8804 0.3919 1.1047
H 0.0929 0.8155 -1.7454
C -1.2337 -1.2066 -0.2580
H -1.3107 -2.7464 -1.7663
H -0.2744 2.7770 0.5571
C 1.0621 -0.2967 0.5717
C -0.4023 0.0097 0.1953
C 1.7579 0.9636 1.1015
H 2.1911 2.9814 0.5004
H -3.0871 -0.2730 0.3996
C -0.4142 1.1453 -0.8336

Vibrational wavenumbers, cm⁻¹: 52, 85, 98, 140, 159, 220, 235, 244, 260, 271, 299, 317, 342, 393, 424, 457, 469, 503, 563, 574, 586, 700, 788, 818, 855, 872, 896, 923, 938, 964, 973, 981, 1031, 1057, 1076, 1092, 1104, 1125, 1131, 1175, 1190, 1204, 1222, 1247, 1274, 1287, 1293, 1324, 1337, 1361, 1370, 1373, 1378, 1395, 1398, 1400, 1409, 1423, 1427, 1491, 1494, 1494, 1500, 1506, 1511, 1517, 1519, 3006, 3020, 3023, 3029, 3032, 3032, 3040, 3050, 3068, 3079, 3083, 3095, 3107, 3109, 3109, 3114, 3124
Zero-point energy: 685.8 kJ/mol
Entropy at 298.15 K (vibrations below 60 cm^-1 counted as 60): 465.3 J/(mol K)
Rotational constants (GHz): 0.875, 0.755, 0.489

C[S@@](=O)C1=CCC[C@@H]1CC(=O)O, C8H12O3S

24
C[S@@](=O)C1=CCC[C@@H]1CC(=O)O
C 2.3556 -1.7340 -1.0326
H 1.6045 1.5512 -0.6270
O -1.2598 2.4252 -0.9928
H -0.8495 2.3572 1.5360
C -0.5647 -1.2585 -0.5810
C -0.4905 0.2544 1.2520
C -1.9892 -0.8180 -0.4032
H -2.3516 -0.7411 1.7280
C -1.9709 -0.0820 0.9491
H -0.2480 0.0367 2.2939
H -2.2715 -0.1560 -1.2236
H 1.9889 -1.1391 -1.8658
C -0.1345 1.7345 1.0026
S 1.9914 -0.8836 0.4986
C -0.2302 2.0801 -0.4701
H 3.4390 -1.8146 -1.0687
H 0.8669 1.9406 1.3739
H -2.5846 0.8155 0.9314
O 2.5844 0.4886 0.3576
C 0.2424 -0.6912 0.3198
H -0.2516 -1.9229 -1.3729
H 1.9099 -2.7260 -1.0154
O 0.8941 1.9434 -1.1811
H -2.6806 -1.6603 -0.4089

Vibrational wavenumbers, cm⁻¹: 35, 89, 101, 134, 175, 195, 203, 252, 262, 303, 316, 356, 393, 470, 486, 599, 605, 687, 708, 766, 787, 830, 858, 897, 899, 922, 945, 957, 977, 980, 1014, 1047, 1061, 1079, 1100, 1177, 1191, 1243, 1274, 1284, 1289, 1325, 1336, 1338, 1362, 1388, 1434, 1462, 1472, 1482, 1496, 1502, 1654, 1813, 3049, 3050, 3052, 3070, 3081, 3095, 3129, 3139, 3160, 3163, 3210, 3400
Zero-point energy: 512.0 kJ/mol
Entropy at 298.15 K (vibrations below 60 cm^-1 counted as 60): 448.2 J/(mol K)
Rotational constants (GHz): 1.172, 0.758, 0.604

C[S@@](=O)C1=CCC[C@H]1CC(=O)O, C8H12O3S

24
C[S@@](=O)C1=CCC[C@H]1CC(=O)O
H -0.6114 -2.0893 -1.4746
O -2.9237 -1.1847 -1.0836
H 0.2211 -0.6703 3.1467
C 0.2948 0.6663 0.4724
O -2.1319 0.7944 -1.6691
C -0.6598 -1.3708 1.2551
C 0.1261 -0.7809 0.0582
H 0.0408 -0.5633 -2.0970
C -0.5289 -0.3627 2.4141
H -1.2669 1.2331 -1.8237
C -1.9756 -0.4893 -1.3491
C -0.0761 0.8957 1.7350
H -1.7061 -1.4748 0.9740
C -0.5522 -1.0164 -1.3031
H 1.1176 -1.2404 -0.0029
H -1.4633 -0.2248 2.9564
H 3.0983 1.8951 -1.4972
H -0.0148 1.8596 2.2220
H 3.0990 1.0676 0.0867
C 2.5620 1.2062 -0.8495
O 0.2650 1.9828 -1.8265
H -0.2928 -2.3594 1.5220
S 0.9739 1.9671 -0.5059
H 2.4049 0.2592 -1.3605

Vibrational wavenumbers, cm⁻¹: 35, 53, 88, 148, 166, 173, 187, 223, 276, 289, 322, 376, 408, 462, 490, 570, 601, 654, 706, 774, 784, 828, 865, 895, 899, 915, 935, 957, 972, 991, 1021, 1051, 1062, 1083, 1118, 1169, 1212, 1248, 1273, 1280, 1302, 1331, 1336, 1349, 1364, 1389, 1429, 1455, 1472, 1486, 1488, 1515, 1659, 1811, 3014, 3037, 3049, 3069, 3079, 3094, 3127, 3131, 3158, 3161, 3196, 3406
Zero-point energy: 511.2 kJ/mol
Entropy at 298.15 K (vibrations below 60 cm^-1 counted as 60): 455.1 J/(mol K)
Rotational constants (GHz): 1.074, 0.763, 0.554

OC[C@@H]1Cc2cnnc(CSc3ncco3)c2N[C@@H](F)C1, C13H15FN4O2S

36
OC[C@@H]1Cc2cnnc(CSc3ncco3)c2N[C@@H](F)C1
C 1.0804 1.4376 -2.7317
H 1.6454 -2.0355 1.2653
C 0.9055 -1.7598 -0.7071
C -1.7640 4.6970 -0.5640
C 1.1267 -2.5787 -1.8144
H -0.8104 -4.0263 2.1084
H 0.4204 -0.4879 2.5983
H -0.4802 1.4632 1.4389
C 0.7977 -2.3636 0.6588
N 0.6521 0.5605 0.0362
H 0.8850 -3.4469 0.5588
C -0.4527 0.4976 0.9360
S -0.6043 2.0722 -3.0283
N 1.3226 -2.1607 -3.0586
O 0.3689 -2.9404 3.4284
F -1.6588 0.4103 0.2130
C -0.4939 -2.0238 1.4056
C -0.6077 4.3760 0.0448
H 0.7397 1.5127 -0.2997
H 1.5841 1.4851 -3.6929
N 0.0360 3.3823 -0.6932
C 1.0824 0.0029 -2.2916
C -0.4583 -0.6081 1.9643
H -2.5628 5.3849 -0.3684
C -0.7594 3.1702 -1.6954
C -0.7285 -3.0189 2.5272
O -1.8751 3.9263 -1.6957
N 1.3158 -0.8514 -3.2846
H 1.1649 -3.6534 -1.6848
H 0.2386 -3.5835 4.1261
C 0.8503 -0.3949 -0.9583
H -1.6657 -2.7814 3.0396
H -1.3402 -2.1149 0.7196
H -1.3379 -0.4432 2.5894
H 1.5670 2.1196 -2.0374
H -0.1835 4.7748 0.9476

Vibrational wavenumbers, cm⁻¹: 25, 32, 47, 74, 90, 93, 103, 125, 148, 157, 217, 230, 232, 252, 274, 279, 322, 336, 362, 411, 434, 477, 502, 514, 526, 542, 583, 610, 621, 660, 683, 709, 742, 751, 760, 812, 827, 849, 864, 880, 892, 901, 930, 932, 940, 948, 954, 980, 1020, 1035, 1079, 1092, 1110, 1132, 1135, 1153, 1160, 1165, 1176, 1200, 1216, 1218, 1248, 1264, 1271, 1285, 1309, 1319, 1337, 1357, 1360, 1362, 1388, 1404, 1420, 1441, 1452, 1464, 1470, 1477, 1489, 1526, 1528, 1574, 1581, 1598, 1653, 3002, 3035, 3044, 3048, 3050, 3084, 3087, 3092, 3106, 3153, 3171, 3277, 3314, 3484, 3863
Zero-point energy: 741.1 kJ/mol
Entropy at 298.15 K (vibrations below 60 cm^-1 counted as 60): 582.0 J/(mol K)
Rotational constants (GHz): 0.439, 0.215, 0.157

C/C=C/N(C)CC, C6H13N

20
C/C=C/N(C)CC
H 1.9776 -0.0421 -0.4978
H 0.5282 2.6772 2.0934
H 0.9797 0.2660 2.6012
C 0.2917 0.5473 1.8026
C 0.6247 1.9445 1.2927
H -2.1164 -1.9296 -2.5886
H 0.2686 -1.1491 -1.8670
N 0.3435 -0.4929 0.7872
H -1.7872 -0.3060 -3.1664
C 1.6563 -0.7723 0.2560
H 1.6602 -1.7578 -0.2075
H 1.6452 1.9929 0.9147
H -0.0493 2.2270 0.4844
H -0.7128 0.5378 2.2279
H 2.3753 -0.7722 1.0731
H -2.7661 -0.5426 -1.7195
C -0.6679 -0.8529 -1.4121
H -1.6492 -0.1782 0.3139
C -1.8976 -0.9105 -2.2652
C -0.7044 -0.4866 -0.1229

Vibrational wavenumbers, cm⁻¹: 81, 125, 166, 190, 200, 244, 276, 314, 368, 447, 485, 559, 785, 801, 836, 936, 962, 987, 1063, 1083, 1110, 1125, 1136, 1154, 1258, 1285, 1330, 1374, 1387, 1409, 1414, 1424, 1457, 1489, 1491, 1493, 1498, 1509, 1515, 1527, 1716, 2976, 3024, 3039, 3041, 3077, 3080, 3084, 3106, 3118, 3121, 3124, 3143, 3176
Zero-point energy: 479.2 kJ/mol
Entropy at 298.15 K (vibrations below 60 cm^-1 counted as 60): 380.1 J/(mol K)
Rotational constants (GHz): 4.570, 1.442, 1.259